Geometry (computed, isolated molecules, Å, at the energy minimum)

20
C8H8O3S
O 0.8305 1.9412 1.7826
H 3.6424 0.3103 2.0554
C -0.6706 0.9507 0.2547
H 2.3658 2.5210 3.0348
H -0.9918 2.4814 1.3315
S -2.7886 -2.6473 -1.6463
C -0.6131 -1.0019 -1.3654
C 2.6625 0.6758 1.8072
H -2.2144 0.4002 -0.9832
C -1.4880 -1.6483 -2.4230
C 2.0655 1.7795 2.3180
O 0.4907 -1.4779 -1.1433
C 1.7380 0.1032 0.8847
O -1.4646 1.9665 0.6695
H -2.0158 -0.9016 -3.0145
H -1.9555 -3.4576 -0.9832
C -1.2060 0.1403 -0.6914
H 1.8493 -0.7772 0.2830
C 0.6332 0.9047 0.8984
H -0.8696 -2.2630 -3.0695

Structure: O=C(/C=C(/O)c1ccco1)CS

19
C8H7BrO2S
H 1.4230 -2.7348 0.6432
H -1.4429 2.3301 -2.8735
C -1.0346 1.5460 -0.8942
C 0.7020 -0.6985 0.6800
H -0.5015 -2.0470 -1.8845
C 2.0706 -1.5336 2.3734
S 0.8771 0.6519 1.7466
Br -3.6557 1.5719 -2.0628
C -1.8785 2.3367 -1.8782
C -0.8101 0.1555 -1.2216
H 2.2493 0.2209 3.6908
C -0.0682 -0.7678 -0.5506
O -0.5758 2.1308 0.0738
H -1.3038 -0.1934 -2.1216
C 1.4037 -1.7908 1.1611
H 2.6714 -2.2570 2.9012
H -2.0014 3.3479 -1.5108
C 1.8635 -0.2482 2.8004
O 0.0119 -2.0206 -1.0729

Structure: O=C(/C=C(/O)c1cccs1)CBr